# Reaction energies, calculated (isolated molecules, 298.15 K, ±2 kJ/mol)

reaction: type; reaction enthalpy (kJ/mol)
- CN(CCCl)N=O = C=CN(C)N=O + hydrogen chloride, Cl: loss of hydrogen chloride; 45.3
- CN(C)CC(O)=CC#N + water, O = CN(C)CC(O)C(O)C#N: addition of water to the C=C bond; 6.9